## Computed electron affinities of radicals (gas phase, 298.15 K, machine-learned potential, ±2 kJ/mol)

{"radical": "[CH2]S(=O)(=O)c1ccc(Cl)[nH]1", "anion": "[CH2-]S(=O)(=O)c1ccc(Cl)[nH]1", "electron_affinity_kj_per_mol": 241.5}
{"radical": "CS(=O)(=O)C1=CC=C(Cl)[N]1", "anion": "CS(=O)(=O)c1ccc(Cl)[n-]1", "electron_affinity_kj_per_mol": 327.7}